**Geometry, calculated (gas phase, Å, at the energy minimum)**

OCCNC(=S)NCO, C4H10N2O2S

19
C4H10N2O2S
C -0.03 1.54 -0.96
H 0.41 -3.06 2.36
N 0.21 -1.49 1.06
O 0.78 0.74 -3.11
O -1.19 -1.99 2.92
H 1.60 1.22 -3.08
H -0.86 2.04 -0.48
C -0.22 1.51 -2.46
H 0.88 2.09 -0.70
H 0.80 -1.46 3.02
H -1.38 -1.06 3.07
N 0.04 0.17 -0.49
H -0.25 2.53 -2.85
C 0.03 -0.16 0.82
H -1.17 1.03 -2.71
H 0.45 -0.48 -1.14
H -0.03 -2.12 0.31
C 0.11 -2.02 2.40
S -0.20 0.96 2.03

Rotational constants (GHz): 2.846, 0.637, 0.552

CC(C)/C=N/C(=O)CO, C6H11NO2

20
C6H11NO2
H 1.05 1.59 -2.50
H -0.71 1.26 -0.74
O -2.60 -0.51 -0.49
H 2.14 -0.29 1.23
H 1.66 1.77 -0.10
N -0.47 -0.43 0.40
C 1.44 0.78 -0.51
O -3.79 -0.90 1.85
C 1.68 0.84 -2.02
H -2.05 -0.05 2.53
H 3.36 -0.04 -0.02
C -2.40 -0.84 1.85
H -1.95 -1.78 2.19
H 1.48 -0.13 -2.48
C -1.87 -0.56 0.47
C -0.02 0.55 -0.28
C 2.31 -0.26 0.16
H 2.72 1.10 -2.22
H 2.10 -1.25 -0.24
H -4.06 -0.84 0.93

Rotational constants (GHz): 4.293, 0.699, 0.629

CC(C)/C=N\C(=O)CO, C6H11NO2

20
C6H11NO2
H 0.78 0.48 -0.37
H 2.14 1.59 1.41
H 2.94 -0.55 0.35
H -0.51 -0.97 2.01
C 0.88 0.03 0.62
H -3.24 0.39 -1.23
H 0.42 1.88 1.68
H 2.07 -1.54 1.52
H 1.78 -1.76 -0.21
C 1.19 1.11 1.65
C -0.41 -0.65 0.98
O -0.75 -1.22 -1.97
O -2.13 0.83 -2.92
H 1.29 0.68 2.64
C -1.35 -0.57 -1.14
H -1.58 0.12 -3.27
C -2.21 0.60 -1.54
C 1.98 -1.03 0.56
N -1.40 -0.90 0.21
H -1.87 1.48 -0.98

Rotational constants (GHz): 2.878, 0.881, 0.836

O/N=C/[C@@H]1C[C@@]2(Cl)CCC[C@@H]12, C8H12ClNO

23
C8H12ClNO
H -2.27 1.47 0.51
H 0.69 2.44 -1.71
H 1.24 -1.72 1.86
C 0.68 -1.96 0.96
N 0.32 -3.16 0.72
C -0.01 2.17 -0.91
H 0.45 -4.87 1.45
H -0.23 -1.31 -0.82
C 1.45 0.08 -0.39
C 0.30 -0.88 0.02
C 0.65 1.28 0.14
H -0.91 0.58 -2.08
H 2.37 -0.09 0.17
H -1.96 1.97 -1.87
Cl 1.51 2.24 1.38
H -0.34 3.09 -0.43
C -1.74 0.73 -0.08
H -2.40 -0.12 -0.24
C -0.46 0.32 0.66
C -1.22 1.36 -1.37
H -0.57 0.26 1.74
H 1.68 0.12 -1.45
O 0.77 -4.01 1.74

Rotational constants (GHz): 1.533, 0.575, 0.472